# Computed bond dissociation enthalpy by substituent (gas phase, 298.15 K, machine-learned potential, ±2 kJ/mol)

substituent: molecule | product | bond dissociation enthalpy (kJ/mol)
- dimethylamino: CN(C)c1ccc(Br)cc1 | CN(C)c1[c]cc(Br)cc1 + [H] | 466
- acetyl: CC(=O)c1ccc(Br)cc1 | CC(=O)c1[c]cc(Br)cc1 + [H] | 468
- isopropyl: CC(C)c1ccc(Br)cc1 | CC(C)c1[c]cc(Br)cc1 + [H] | 469
- ethyl: CCc1ccc(Br)cc1 | CCc1[c]cc(Br)cc1 + [H] | 471
- hydroxymethyl: OCc1ccc(Br)cc1 | OCc1[c]cc(Br)cc1 + [H] | 472
- H: bromobenzene (Brc1ccccc1) | Brc1c[c]ccc1 + [H] | 472
- methoxycarbonyl: COC(=O)c1ccc(Br)cc1 | COC(=O)c1[c]cc(Br)cc1 + [H] | 476
- bromo: Brc1ccc(Br)cc1 | Brc1[c]cc(Br)cc1 + [H] | 478
- formyl: O=Cc1ccc(Br)cc1 | O=Cc1[c]cc(Br)cc1 + [H] | 482
- fluoro: Fc1ccc(Br)cc1 | Fc1[c]cc(Br)cc1 + [H] | 483
- nitro: O=[N+]([O-])c1ccc(Br)cc1 | O=[N+]([O-])c1[c]cc(Br)cc1 + [H] | 484

- aminomethyl: NCc1cccc(C(N)=O)n1 | NCc1c[c]cc(C(N)=O)n1 + [H] | 469
- dimethylamino: CN(C)c1cccc(C(N)=O)n1 | CN(C)c1c[c]cc(C(N)=O)n1 + [H] | 469
- benzyl: NC(=O)c1cccc(Cc2ccccc2)n1 | NC(=O)c1c[c]cc(Cc2ccccc2)n1 + [H] | 469
- isopropyl: CC(C)c1cccc(C(N)=O)n1 | CC(C)c1c[c]cc(C(N)=O)n1 + [H] | 469
- H: 2-carbamoylpyridine (NC(=O)c1ccccn1) | NC(=O)c1c[c]ccn1 + [H] | 470
- methylthio: CSc1cccc(C(N)=O)n1 | CSc1c[c]cc(C(N)=O)n1 + [H] | 470
- acetyl: CC(=O)c1cccc(C(N)=O)n1 | CC(=O)c1c[c]cc(C(N)=O)n1 + [H] | 471
- mercapto: NC(=O)c1cccc(S)n1 | NC(=O)c1c[c]cc(S)n1 + [H] | 471
- hydroxymethyl: NC(=O)c1cccc(CO)n1 | NC(=O)c1c[c]cc(CO)n1 + [H] | 471
- ethynyl: C#Cc1cccc(C(N)=O)n1 | C#Cc1c[c]cc(C(N)=O)n1 + [H] | 471
- methoxy: COc1cccc(C(N)=O)n1 | COc1c[c]cc(C(N)=O)n1 + [H] | 471
- bromo: NC(=O)c1cccc(Br)n1 | NC(=O)c1c[c]cc(Br)n1 + [H] | 471
- formyl: NC(=O)c1cccc(C=O)n1 | NC(=O)c1c[c]cc(C=O)n1 + [H] | 471
- methoxycarbonyl: COC(=O)c1cccc(C(N)=O)n1 | COC(=O)c1c[c]cc(C(N)=O)n1 + [H] | 472
- hydroxy: NC(=O)c1cccc(O)n1 | NC(=O)c1c[c]cc(O)n1 + [H] | 472
- chloro: NC(=O)c1cccc(Cl)n1 | NC(=O)c1c[c]cc(Cl)n1 + [H] | 472
- acetoxy: CC(=O)Oc1cccc(C(N)=O)n1 | CC(=O)Oc1c[c]cc(C(N)=O)n1 + [H] | 472
- methylsulfonyl: CS(=O)(=O)c1cccc(C(N)=O)n1 | CS(=O)(=O)c1c[c]cc(C(N)=O)n1 + [H] | 472
- carboxy: NC(=O)c1cccc(C(=O)O)n1 | NC(=O)c1c[c]cc(C(=O)O)n1 + [H] | 473
- fluoro: NC(=O)c1cccc(F)n1 | NC(=O)c1c[c]cc(F)n1 + [H] | 473

- methoxymethyl: COCCCC(Br)C(C)(C)C | COCCC[C](Br)C(C)(C)C + [H] | 404
- 4-chlorophenyl: CC(C)(C)C(Br)CCc1ccc(Cl)cc1 | CC(C)(C)[C](Br)CCc1ccc(Cl)cc1 + [H] | 405
- fluoro: CC(C)(C)C(Br)CCF | CC(C)(C)[C](Br)CCF + [H] | 406
- H: CCC(Br)C(C)(C)C | CC[C](Br)C(C)(C)C + [H] | 406
- 2-hydroxyethyl: CC(C)(C)C(Br)CCCCO | CC(C)(C)[C](Br)CCCCO + [H] | 407
- hydroxy: CC(C)(C)C(Br)CCO | CC(C)(C)[C](Br)CCO + [H] | 410